Conformers (calculated, gas phase, atoms numbered as in the SMILES, hydrogens last, ±0.4 kJ/mol)

**C#C[C@H](CCBr)CC1CC1**

conformer: shape, relative energy (kJ/mol)
1: C2-C3-C4-C5 60°; C3-C4-C5-Br6 66°; C2-C3-C7-C8 -61°; C3-C7-C8-C9 -151°, 0.00
2: C2-C3-C4-C5 62°; C3-C4-C5-Br6 66°; C2-C3-C7-C8 62°; C3-C7-C8-C9 160°, 2.15
3: C2-C3-C4-C5 -179°; C3-C4-C5-Br6 -58°; C2-C3-C7-C8 -61°; C3-C7-C8-C9 -82°, 3.38
4: C2-C3-C4-C5 60°; C3-C4-C5-Br6 180°; C2-C3-C7-C8 -173°; C3-C7-C8-C9 -92°, 5.19
5: C2-C3-C4-C5 -62°; C3-C4-C5-Br6 177°; C2-C3-C7-C8 -65°; C3-C7-C8-C9 -154°, 5.72

**C#C[C@H](CCCC)CN(C)C**

1: C2-C3-C4-C5 60°; C3-C4-C5-C6 63°; C4-C5-C6-C7 173°; C2-C3-C8-N9 -178°; C3-C8-N9-C10 68°, 0.00
2: C2-C3-C4-C5 64°; C3-C4-C5-C6 176°; C4-C5-C6-C7 64°; C2-C3-C8-N9 -180°; C3-C8-N9-C10 68°, 1.41
3: C2-C3-C4-C5 58°; C3-C4-C5-C6 57°; C4-C5-C6-C7 57°; C2-C3-C8-N9 -57°; C3-C8-N9-C10 171°, 5.40
4: C2-C3-C4-C5 155°; C3-C4-C5-C6 180°; C4-C5-C6-C7 180°; C2-C3-C8-N9 -178°; C3-C8-N9-C10 -168°, 6.08
5: C2-C3-C4-C5 -63°; C3-C4-C5-C6 174°; C4-C5-C6-C7 179°; C2-C3-C8-N9 -63°; C3-C8-N9-C10 167°, 6.12